Calculated geometry and vibrations (gas phase, Å, at the energy minimum)

CC(=O)NS(=O)(=O)[C@H]1CCCN[C@@H]1[C@@H](S)N(C)c1ccns1, C12H20N4O3S3:

42
CC(=O)NS(=O)(=O)[C@H]1CCCN[C@@H]1[C@@H](S)N(C)c1ccns1 C12H20N4O3S3
C 2.4693 -0.3905 -3.8530
C 2.0508 -0.3795 -2.4087
O 2.2037 0.5591 -1.6635
N 1.4532 -1.5608 -1.9824
S 1.1442 -1.9431 -0.3900
O 0.6190 -3.2719 -0.4630
O 2.3059 -1.6729 0.3872
C -0.1147 -0.7650 0.0553
C -1.4323 -0.9942 -0.6894
C -2.2790 -2.1127 -0.0892
C -2.4148 -1.9301 1.4163
N -1.1272 -1.8257 2.1024
C -0.2677 -0.7676 1.5941
C -0.7700 0.6206 2.0510
S -0.9052 0.6975 3.8722
N 0.0865 1.6875 1.5937
C 1.5140 1.6079 1.8575
C -0.3309 2.5202 0.5925
C 0.4412 3.3067 -0.2373
C -0.3834 4.0512 -1.1111
N -1.6865 3.8882 -1.0196
S -1.9929 2.8001 0.1926
H 2.7258 0.6207 -4.1484
H 3.3407 -1.0338 -3.9699
H 1.6740 -0.7734 -4.4904
H 1.3214 -2.3300 -2.6200
H 0.3421 0.1736 -0.2662
H -1.2301 -1.1785 -1.7454
H -1.9841 -0.0516 -0.6454
H -1.8192 -3.0795 -0.2929
H -3.2654 -2.1087 -0.5550
H -2.9586 -2.7629 1.8591
H -2.9914 -1.0277 1.6363
H -0.6381 -2.7100 2.0438
H 0.7163 -0.9063 2.0417
H -1.7597 0.8040 1.6367
H -1.1921 -0.6075 3.9926
H 2.0595 1.1088 1.0514
H 1.6609 1.0656 2.7880
H 1.9064 2.6154 1.9827
H 1.5180 3.3194 -0.2477
H -0.0097 4.7374 -1.8589

Vibrational wavenumbers, cm⁻¹: 23, 26, 33, 50, 54, 58, 70, 103, 112, 148, 152, 155, 159, 186, 213, 220, 235, 254, 270, 295, 306, 321, 338, 345, 355, 382, 396, 404, 434, 484, 489, 509, 529, 540, 576, 608, 611, 617, 634, 694, 728, 742, 752, 772, 773, 815, 832, 842, 863, 896, 897, 910, 922, 923, 956, 972, 1002, 1014, 1048, 1063, 1070, 1076, 1096, 1124, 1136, 1159, 1167, 1181, 1202, 1226, 1238, 1241, 1246, 1277, 1287, 1291, 1322, 1330, 1357, 1365, 1377, 1384, 1392, 1398, 1405, 1411, 1433, 1444, 1458, 1482, 1490, 1492, 1497, 1498, 1507, 1510, 1511, 1526, 1577, 1784, 2668, 3018, 3033, 3037, 3052, 3055, 3077, 3082, 3084, 3096, 3098, 3102, 3110, 3129, 3142, 3177, 3192, 3247, 3525, 3614
Zero-point energy: 9.089 eV
Entropy at 298.15 K (vibrations below 60 cm^-1 counted as 60): 666.2 J/(mol K)
Rotational constants (GHz): 0.272, 0.220, 0.161

C[Si](C)(C/N=C/c1cccc2ccccc12)c1ccc(Cl)nc1Cl, C19H18Cl2N2Si:

42
C[Si](C)(C/N=C/c1cccc2ccccc12)c1ccc(Cl)nc1Cl C19H18Cl2N2Si
C -0.3727 -4.7275 0.8427
Si -0.1421 -3.1433 -0.1100
C 0.7724 -3.4889 -1.6960
C -1.7993 -2.3358 -0.5315
N -1.5017 -1.0933 -1.2165
C -1.5581 -0.0285 -0.5170
C -1.1871 1.2848 -1.0670
C -1.2861 1.5087 -2.4232
C -0.9479 2.7559 -2.9796
C -0.5047 3.7726 -2.1726
C -0.3719 3.5800 -0.7767
C 0.1166 4.6152 0.0598
C 0.2731 4.4174 1.4060
C -0.0566 3.1687 1.9757
C -0.5415 2.1523 1.1932
C -0.7179 2.3245 -0.2056
C 0.8521 -1.8564 0.8513
C 1.9856 -1.2640 0.2785
C 2.6900 -0.2641 0.9320
C 2.2230 0.1256 2.1788
Cl 3.0486 1.3729 3.0415
N 1.1603 -0.3934 2.7674
C 0.5167 -1.3422 2.1066
Cl -0.8971 -1.9383 2.9293
H -0.9109 -5.4497 0.2258
H 0.5934 -5.1651 1.0979
H -0.9326 -4.5801 1.7637
H 0.2268 -4.2408 -2.2685
H 1.7757 -3.8773 -1.5148
H 0.8452 -2.5940 -2.3140
H -2.3988 -2.1939 0.3756
H -2.3461 -2.9987 -1.2060
H -1.8860 -0.0649 0.5263
H -1.6389 0.7040 -3.0528
H -1.0461 2.9100 -4.0449
H -0.2467 4.7367 -2.5910
H 0.3722 5.5656 -0.3905
H 0.6533 5.2111 2.0333
H 0.0826 3.0054 3.0352
H -0.7739 1.2064 1.6591
H 2.3178 -1.5825 -0.7002
H 3.5590 0.2051 0.4985

Vibrational wavenumbers, cm⁻¹: 13, 23, 34, 51, 55, 83, 94, 120, 123, 141, 158, 170, 179, 187, 191, 200, 204, 218, 246, 256, 302, 318, 331, 355, 396, 418, 435, 446, 453, 458, 475, 519, 532, 538, 557, 610, 626, 654, 656, 680, 701, 704, 735, 744, 754, 775, 786, 796, 804, 816, 816, 835, 843, 864, 871, 876, 899, 934, 973, 984, 993, 994, 1000, 1017, 1042, 1059, 1066, 1101, 1147, 1157, 1160, 1183, 1185, 1200, 1204, 1227, 1230, 1254, 1267, 1288, 1292, 1294, 1348, 1367, 1400, 1414, 1431, 1447, 1459, 1462, 1467, 1471, 1473, 1478, 1497, 1552, 1574, 1601, 1625, 1633, 1666, 1681, 2994, 3029, 3033, 3036, 3069, 3108, 3110, 3122, 3139, 3174, 3176, 3189, 3192, 3192, 3202, 3205, 3213, 3227
Zero-point energy: 8.730 eV
Entropy at 298.15 K (vibrations below 60 cm^-1 counted as 60): 667.7 J/(mol K)
Rotational constants (GHz): 0.256, 0.171, 0.125

COC(=O)COC(=S)CC(F)(F)F, C6H7F3O3S:

20
COC(=O)COC(=S)CC(F)(F)F C6H7F3O3S
C -2.4716 -1.7612 -2.6661
O -2.0122 -0.5234 -2.1041
C -0.8520 -0.6117 -1.4495
O -0.2033 -1.6122 -1.3203
C -0.4571 0.7587 -0.9375
O 0.6576 0.6692 -0.0695
C 0.4478 0.1940 1.1606
S -0.9798 -0.2603 1.7838
C 1.7532 0.1476 1.9091
C 2.1709 1.4988 2.4451
F 2.3751 2.3917 1.4740
F 1.2596 2.0119 3.2734
F 3.3149 1.3823 3.1288
H -2.6455 -2.4849 -1.8748
H -3.3947 -1.5214 -3.1791
H -1.7338 -2.1554 -3.3589
H -1.3057 1.2246 -0.4417
H -0.1301 1.3703 -1.7744
H 2.5440 -0.1955 1.2444
H 1.6628 -0.5232 2.7569

Vibrational wavenumbers, cm⁻¹: 15, 31, 44, 69, 90, 122, 142, 161, 234, 270, 289, 310, 356, 388, 447, 529, 541, 550, 571, 626, 692, 723, 810, 858, 915, 928, 1021, 1035, 1072, 1136, 1181, 1186, 1218, 1239, 1261, 1269, 1304, 1308, 1355, 1393, 1420, 1469, 1473, 1482, 1498, 1508, 1822, 3071, 3089, 3095, 3152, 3156, 3171, 3189
Zero-point energy: 3.737 eV
Entropy at 298.15 K (vibrations below 60 cm^-1 counted as 60): 490.9 J/(mol K)
Rotational constants (GHz): 1.776, 0.314, 0.298

N#C[C@H]1CSCc2ccccc21, C10H9NS:

21
N#C[C@H]1CSCc2ccccc21 C10H9NS
N 1.0365 3.3034 1.5937
C 0.3663 2.4754 1.1442
C -0.4826 1.4390 0.5535
C -1.0161 1.9312 -0.8035
S -2.2368 0.7842 -1.5082
C -1.9382 -0.6949 -0.4829
C -0.4877 -0.9175 -0.1986
C 0.1416 -2.1274 -0.4715
C 1.4872 -2.3044 -0.1687
C 2.2110 -1.2668 0.4052
C 1.5936 -0.0481 0.6694
C 0.2480 0.1282 0.3699
H -1.3331 1.2999 1.2269
H -1.5066 2.8949 -0.6860
H -0.1789 2.0415 -1.4902
H -2.5033 -0.5951 0.4444
H -2.3597 -1.5263 -1.0437
H -0.4253 -2.9321 -0.9206
H 1.9677 -3.2486 -0.3816
H 3.2566 -1.4001 0.6425
H 2.1599 0.7636 1.1058

Vibrational wavenumbers, cm⁻¹: 76, 112, 125, 134, 203, 289, 345, 348, 392, 455, 470, 491, 540, 593, 626, 710, 755, 763, 774, 792, 838, 882, 907, 945, 973, 997, 1005, 1046, 1064, 1124, 1156, 1171, 1181, 1197, 1241, 1255, 1286, 1317, 1322, 1339, 1360, 1482, 1493, 1494, 1529, 1630, 1656, 2295, 3037, 3048, 3069, 3119, 3128, 3179, 3187, 3198, 3211
Zero-point energy: 4.486 eV
Entropy at 298.15 K (vibrations below 60 cm^-1 counted as 60): 413.4 J/(mol K)
Rotational constants (GHz): 1.022, 0.882, 0.503

COC[C@H]1CC[C@@H](CC(=O)O)C1, C9H16O3:

28
COC[C@H]1CC[C@@H](CC(=O)O)C1 C9H16O3
C 2.6426 -2.0584 1.6132
O 1.5286 -1.2982 1.2123
C 0.4446 -2.1237 0.8380
C -0.7315 -1.2528 0.4477
C -1.1491 -0.2811 1.5784
C -0.7309 1.1033 1.0869
C -0.9754 1.0243 -0.4186
C -0.3465 2.1650 -1.1925
C -0.6851 2.1535 -2.6567
O -1.4858 1.4362 -3.1971
O 0.0178 3.0873 -3.3359
C -0.4196 -0.3577 -0.7715
H 3.4321 -1.3638 1.8855
H 2.4021 -2.6862 2.4768
H 2.9944 -2.7032 0.8021
H 0.7414 -2.7669 -0.0012
H 0.1727 -2.7745 1.6791
H -1.5569 -1.9282 0.2159
H -2.2318 -0.3097 1.7093
H -0.6918 -0.5445 2.5312
H 0.3359 1.2523 1.2708
H -1.2788 1.9141 1.5673
H -2.0536 1.0289 -0.6023
H 0.7411 2.1501 -1.0948
H -0.6722 3.1331 -0.8037
H -0.2760 3.0275 -4.2535
H -0.8328 -0.7480 -1.6989
H 0.6646 -0.2787 -0.8879

Vibrational wavenumbers, cm⁻¹: 27, 43, 53, 88, 107, 135, 197, 205, 239, 293, 322, 360, 374, 431, 524, 566, 594, 647, 649, 659, 797, 856, 879, 890, 911, 938, 955, 985, 1003, 1039, 1069, 1108, 1128, 1141, 1153, 1168, 1184, 1191, 1209, 1232, 1241, 1261, 1276, 1291, 1307, 1323, 1337, 1348, 1357, 1383, 1395, 1417, 1434, 1462, 1480, 1489, 1494, 1499, 1510, 1512, 1526, 1816, 2967, 2994, 3004, 3029, 3036, 3040, 3043, 3044, 3048, 3059, 3084, 3092, 3105, 3118, 3138, 3772
Zero-point energy: 6.700 eV
Entropy at 298.15 K (vibrations below 60 cm^-1 counted as 60): 471.8 J/(mol K)
Rotational constants (GHz): 1.710, 0.430, 0.405

O=C[C@H](/C=C/CO)CO, C6H10O3:

19
O=C[C@H](/C=C/CO)CO C6H10O3
O 2.7035 0.4099 -1.6985
C 2.0666 -0.2367 -0.8998
C 1.1140 0.3626 0.1131
C -0.2615 -0.1894 -0.1320
C -0.8362 -1.1308 0.6187
C -2.2090 -1.6629 0.3621
O -3.0803 -1.4218 1.4597
C 1.1554 1.8874 0.0653
O 0.7174 2.3923 -1.1793
H 2.1420 -1.3375 -0.8820
H 1.4552 0.0161 1.0951
H -0.7867 0.2157 -0.9904
H -0.3212 -1.5255 1.4890
H -2.1858 -2.7455 0.2484
H -2.6083 -1.2343 -0.5610
H -3.1147 -0.4730 1.5976
H 0.4839 2.2910 0.8203
H 2.1689 2.2284 0.2904
H 1.3967 2.1540 -1.8168

Vibrational wavenumbers, cm⁻¹: 38, 71, 114, 125, 148, 181, 260, 286, 324, 363, 431, 498, 508, 536, 779, 824, 844, 918, 949, 972, 1009, 1049, 1056, 1109, 1134, 1146, 1196, 1229, 1256, 1318, 1326, 1339, 1379, 1403, 1414, 1423, 1435, 1508, 1512, 1709, 1767, 2948, 3023, 3028, 3037, 3100, 3110, 3146, 3159, 3809, 3837
Zero-point energy: 4.283 eV
Entropy at 298.15 K (vibrations below 60 cm^-1 counted as 60): 418.7 J/(mol K)
Rotational constants (GHz): 3.237, 0.705, 0.631